Computed enthalpies of isomers (gas phase, 298.15 K)

C6H7BrO3 (±0.8 kJ/mol)

| isomer | enthalpy above the lowest of these (kJ/mol) |
| --- | --- |
| O=C1OC[C@H]([C@H]2CO2)[C@@H]1Br | 3.9 |
| O=C1OC[C@H]([C@H]2CO2)[C@H]1Br | 0.0 |
| O=C1OC[C@H]([C@@H]2CO2)[C@H]1Br | 2.2 |
| O=C1OC[C@H]([C@@H]2CO2)[C@@H]1Br | 3.5 |

C9H11NO (±2 kJ/mol)

| isomer | enthalpy above the lowest of these (kJ/mol) |
| --- | --- |
| C#CC[C@H](C=C)N/C=C\C=O | 195.4 |
| CCO/C=C/c1ccncc1 | 7.2 |
| C=C[C@H](C#N)O/C=C/C(=C)C | 148.7 |
| C=C[C@H](C#CC)N/C=C\C=O | 194.0 |
| C=CCN/C=C\c1ccco1 | 90.5 |
| C=CN[C@H](C=C)c1ccco1 | 115.5 |
| C=COCc1ccc(N)cc1 | 0.0 |
| C#C[C@H](C=C)N/C=C\C(C)=O | 186.8 |

C9H10F3N3O (±3 kJ/mol)

| isomer | enthalpy above the lowest of these (kJ/mol) |
| --- | --- |
| C=C[C@H]1Nc2nc[nH]c2C[C@@H]1OC(F)(F)F | 84.3 |
| N[C@H](C(=O)NCc1ccncc1)C(F)(F)F | 0.0 |

C12H11FN2O6S (±1.3 kJ/mol)

| isomer | enthalpy above the lowest of these (kJ/mol) |
| --- | --- |
| COc1nnc2c(S(C)(=O)=O)c(CF)oc2c1/C(O)=C/C=O | 0.0 |
| COc1nnc2c(S(C)(=O)=O)c(CF)oc2c1/C(O)=C\C=O | 33.8 |

C13H15N5OS (±1.3 kJ/mol)

| isomer | enthalpy above the lowest of these (kJ/mol) |
| --- | --- |
| CSc1ncncc1CC/C=C/c1nc(C=O)n(C)n1 | 0.0 |
| CSc1ncncc1CC/C=C\c1nc(C=O)n(C)n1 | 2.0 |

C11H11ClN2O2 (±3 kJ/mol)

| isomer | enthalpy above the lowest of these (kJ/mol) |
| --- | --- |
| CC(=O)NC[C@](O)(C#N)c1ccc(Cl)cc1 | 17.8 |
| CC(=O)N[C@](O)(C#N)Cc1ccc(Cl)cc1 | 12.8 |
| N#C[C@](N)(CCC(=O)O)c1ccc(Cl)cc1 | 0.0 |
| CC(=O)OC[C@](N)(C#N)c1ccc(Cl)cc1 | 41.0 |

C8H12O3 (±0.9 kJ/mol)

| isomer | enthalpy above the lowest of these (kJ/mol) |
| --- | --- |
| CO[C@H]1CC[C@H](C(C)=O)C1=O | 0.0 |
| CO[C@H]1CC[C@@H](C(C)=O)C1=O | 2.3 |

C11H17BN4O7 (±1.4 kJ/mol)

| isomer | enthalpy above the lowest of these (kJ/mol) |
| --- | --- |
| CCO[C@]1(C(N)=O)O[C@@H](B(O)O)c2onnc2[C@@H]1N(C)C(C)=O | 8.7 |
| CCO[C@]1(C(N)=O)O[C@@H](B(O)O)c2onnc2[C@H]1N(C)C(C)=O | 0.0 |
| CCO[C@]1(C(N)=O)O[C@H](B(O)O)c2onnc2[C@@H]1N(C)C(C)=O | 6.7 |
| CCO[C@]1(C(N)=O)O[C@H](B(O)O)c2onnc2[C@H]1N(C)C(C)=O | 19.2 |